Calculated reaction enthalpies from bond strengths (gas phase, 298.15 K, bond dissociation enthalpies in kJ/mol, from a machine-learned potential, ±2 kJ/mol):

Oc1cc(-c2ccccc2)[nH]n1 + O -> Oc1cc(O)[nH]n1 + c1ccccc1: ΔH 64.6 kJ/mol
  broken: C-C in Oc1cc(-c2ccccc2)[nH]n1 525.3, O-H in O 496.4
  formed: C-O in Oc1cc(O)[nH]n1 486.1, C-H in c1ccccc1 471.0

Oc1cc(C(F)(F)F)n[nH]1 + N -> NC(F)(F)F + Oc1ccn[nH]1: ΔH -2.1 kJ/mol
  broken: C-C in Oc1cc(C(F)(F)F)n[nH]1 473.4, N-H in N 448.6
  formed: C-N in NC(F)(F)F 436.3, C-H in Oc1ccn[nH]1 487.8

Oc1cc(S)n[nH]1 + C -> CO + Sc1cc[nH]n1: ΔH 38.9 kJ/mol
  broken: O-C in Oc1cc(S)n[nH]1 485.0, C-H in C 438.0
  formed: O-C in CO 384.1, C-H in Sc1cc[nH]n1 500.0

Sc1cc(C2CC2)[nH]n1 + CCl -> CS + Clc1cc(C2CC2)[nH]n1: ΔH 5.6 kJ/mol
  broken: S-C in Sc1cc(C2CC2)[nH]n1 384.3, C-Cl in CCl 349.7
  formed: S-C in CS 311.1, C-Cl in Clc1cc(C2CC2)[nH]n1 417.3